Isomers (calculated, isolated molecules, 298.15 K):

**C7H11ClF2N2S (±1 kJ/mol)**

isomer	enthalpy above the lowest of these (kJ/mol)
FC(F)[C@@H]1C[C@@H]2NCS[C@]2(Cl)CN1	10
FC(F)[C@@H]1C[C@H]2NCS[C@@]2(Cl)CN1	9
FC(F)[C@@H]1C[C@H]2NCS[C@]2(Cl)CN1	28
FC(F)[C@@H]1C[C@@H]2NCS[C@@]2(Cl)CN1	0

**C9H13NO (±0.9 kJ/mol)**

isomer	enthalpy above the lowest of these (kJ/mol)
C=C(C#N)CO/C=C/C(C)C	0
C=C(C#N)CO/C=C\C(C)C	3

**C11H14Si (±2 kJ/mol)**

isomer	enthalpy above the lowest of these (kJ/mol)
[SiH3]C1=C[C@@H](Cc2ccccc2)C1	109
C=C(C)c1cccc(/C=C/[SiH3])c1	53
C#CCC[SiH2]c1ccc(C)cc1	101
C#Cc1ccc([Si](C)(C)C)cc1	0
[SiH3]c1cccc(/C=C/C2CC2)c1	102

**C8H9F3O (±0.9 kJ/mol)**

isomer	enthalpy above the lowest of these (kJ/mol)
C=CC/C=C/[C@@H](C=O)C(F)(F)F	0
C=CC/C=C\[C@@H](C=O)C(F)(F)F	3